**Electron affinities of radicals, computed (gas phase, 298.15 K, ±1.9 kJ/mol)**

| radical | anion | electron affinity (kJ/mol) |
| --- | --- | --- |
| CC1CCC[C]1C=O | CC1CCC[C-]1C=O | 152 |